Calculated bonds broken and formed (gas phase, 298.15 K, bond dissociation enthalpies in kcal/mol, from a machine-learned potential, ±0.5 kcal/mol)

CC(C)(C)BCC=O + ClCl -> O=CCl + CC(C)(C)BCCl: ΔH -22.8 kcal/mol
  broken: C-C in CC(C)(C)BCC=O 77.9, Cl-Cl in ClCl 57.8
  formed: C-Cl in O=CCl 82.9, C-Cl in CC(C)(C)BCCl 75.6